# Conformers, calculated (gas phase, atoms numbered as in the SMILES, hydrogens last, ±0.1 kcal/mol)

## OCOB(O)N1CCNC1

conformer: shape | relative energy (kcal/mol)
- 1: H11-O1-C2-O3 -65°; O1-C2-O3-B4 -62°; C2-O3-B4-O5 16°; O3-B4-O5-H14 14°; O3-B4-N6-C7 1°; hydrogen bond O5-H···O1 2.06 Å | 0.00
- 2: H11-O1-C2-O3 -71°; O1-C2-O3-B4 66°; C2-O3-B4-O5 -2°; O3-B4-O5-H14 176°; O3-B4-N6-C7 0°; hydrogen bond O1-H···O5 2.20 Å | 0.65
- 3: H11-O1-C2-O3 -62°; O1-C2-O3-B4 -106°; C2-O3-B4-O5 146°; O3-B4-O5-H14 -8°; O3-B4-N6-C7 -179° | 4.18
- 4: H11-O1-C2-O3 58°; O1-C2-O3-B4 177°; C2-O3-B4-O5 0°; O3-B4-O5-H14 0°; O3-B4-N6-C7 -180° | 4.61

## COc1ccc(CC(=O)[C@H](O)B(O)O)cc1

- 1: C1-O2-C3-C4 179°; C5-C6-C7-C8 -59°; C6-C7-C8-O9 71°; C7-C8-C10-O11 180°; C8-C10-O11-H25 6°; hydrogen bond O11-H···O9 1.96 Å; hydrogen bond O13-H···O11 2.13 Å | 0.00
- 2: C1-O2-C3-C4 0°; C5-C6-C7-C8 -113°; C6-C7-C8-O9 -101°; C7-C8-C10-O11 15°; C8-C10-O11-H25 -126°; hydrogen bond O11-H···O14 2.17 Å; hydrogen bond O13-H···O9 2.06 Å | 0.77
- 3: C1-O2-C3-C4 178°; C5-C6-C7-C8 -113°; C6-C7-C8-O9 -105°; C7-C8-C10-O11 19°; C8-C10-O11-H25 83°; hydrogen bond O13-H···O9 2.19 Å; hydrogen bond O14-H···O11 2.18 Å | 3.27

## C[C@]1(C#C[C@@H]2Nc3n[nH]nc32)OC[C@H]1Br

- 1: differs in other angles | 0.00
- 2: differs in other angles | 0.66
- 3: differs in other angles | 1.88
- 4: differs in other angles | 1.97

## CS(=O)(=O)/C=N/CO

- 1: C1-S2-C5-N6 2°; C5-N6-C7-O8 -3°; N6-C7-O8-H15 -84° | 0.00
- 2: C1-S2-C5-N6 0°; C5-N6-C7-O8 0°; N6-C7-O8-H15 177° | 1.05
- 3: C1-S2-C5-N6 -4°; C5-N6-C7-O8 -133°; N6-C7-O8-H15 -56° | 2.13
- 4: C1-S2-C5-N6 4°; C5-N6-C7-O8 138°; N6-C7-O8-H15 175° | 4.75

15
CS(=O)(=O)/C=N/CO conformer 1, 0.00 kcal/mol
C 0.53 -0.85 -2.09
S 0.72 -1.55 -0.49
O 2.12 -1.74 -0.22
O -0.19 -2.65 -0.35
C 0.16 -0.28 0.61
N -0.29 0.81 0.15
C -0.74 1.82 1.09
O -0.72 1.46 2.45
H 1.15 0.03 -2.18
H -0.51 -0.62 -2.26
H 0.87 -1.63 -2.77
H 0.24 -0.55 1.66
H -1.74 2.11 0.77
H -0.08 2.67 0.97
H -1.51 0.97 2.66

15
CS(=O)(=O)/C=N/CO conformer 2, 1.05 kcal/mol
C 2.23 0.73 0.17
S 1.05 0.42 1.44
O 0.72 1.65 2.09
O 1.48 -0.71 2.22
C -0.41 -0.10 0.57
N -0.40 -0.16 -0.69
C -1.59 -0.59 -1.37
O -2.63 -0.90 -0.48
H 1.86 1.52 -0.47
H 2.40 -0.19 -0.39
H 3.12 1.03 0.70
H -1.25 -0.34 1.22
H -1.31 -1.46 -1.97
H -1.87 0.22 -2.05
H -3.41 -1.13 -0.98

15
CS(=O)(=O)/C=N/CO conformer 3, 2.13 kcal/mol
C 2.18 0.06 0.35
S 1.39 -0.57 -1.09
O 1.70 0.29 -2.20
O 1.63 -1.98 -1.18
C -0.34 -0.36 -0.77
N -0.74 0.07 0.35
C -2.18 0.19 0.53
O -2.50 1.43 1.09
H 1.87 -0.53 1.21
H 3.24 -0.07 0.16
H 1.92 1.10 0.48
H -0.96 -0.64 -1.62
H -2.48 -0.64 1.18
H -2.73 0.13 -0.41
H -2.00 1.52 1.91

15
CS(=O)(=O)/C=N/CO conformer 4, 4.75 kcal/mol
C 0.19 1.90 -1.25
S 1.52 0.98 -0.57
O 2.29 0.41 -1.64
O 2.17 1.77 0.44
C 0.73 -0.37 0.27
N -0.52 -0.52 0.19
C -1.07 -1.68 0.86
O -2.26 -1.24 1.48
H -0.44 2.27 -0.44
H 0.66 2.72 -1.78
H -0.38 1.27 -1.93
H 1.44 -1.00 0.81
H -0.37 -2.10 1.59
H -1.28 -2.42 0.09
H -2.69 -2.00 1.87

## CS(=O)(=O)/C=N\CO

- 1: C1-S2-C5-N6 163°; C5-N6-C7-O8 -85°; N6-C7-O8-H15 79°; hydrogen bond O8-H···O4 2.00 Å | 0.00
- 2: C1-S2-C5-N6 -86°; C5-N6-C7-O8 156°; N6-C7-O8-H15 51° | 0.00
- 3: C1-S2-C5-N6 -87°; C5-N6-C7-O8 -82°; N6-C7-O8-H15 78°; hydrogen bond O8-H···O4 1.97 Å | 0.04
- 4: C1-S2-C5-N6 -168°; C5-N6-C7-O8 -159°; N6-C7-O8-H15 -51° | 0.56
- 5: C1-S2-C5-N6 67°; C5-N6-C7-O8 -106°; N6-C7-O8-H15 -57° | 0.63

15
CS(=O)(=O)/C=N\CO conformer 1, 0.00 kcal/mol
C -1.37 -0.30 1.95
S -0.20 0.40 0.84
O 0.89 0.94 1.60
O -0.91 1.25 -0.08
C 0.39 -1.05 -0.07
N 1.02 -1.04 -1.16
C 1.30 0.25 -1.83
O 0.23 0.65 -2.61
H -1.79 0.54 2.50
H -0.87 -0.98 2.63
H -2.15 -0.80 1.38
H 0.17 -1.99 0.44
H 1.58 1.01 -1.09
H 2.14 0.07 -2.49
H -0.43 1.03 -2.01

15
CS(=O)(=O)/C=N\CO conformer 2, 0.00 kcal/mol
C -1.40 0.10 1.56
S -0.36 -1.15 0.89
O -0.94 -1.62 -0.33
O -0.01 -2.06 1.94
C 1.16 -0.26 0.49
N 1.42 0.37 -0.57
C 0.49 0.50 -1.68
O 0.81 1.65 -2.42
H -1.58 0.86 0.80
H -2.33 -0.40 1.83
H -0.93 0.52 2.44
H 1.90 -0.34 1.29
H -0.54 0.62 -1.37
H 0.57 -0.41 -2.27
H 1.75 1.61 -2.61

15
CS(=O)(=O)/C=N\CO conformer 3, 0.04 kcal/mol
C 0.65 -0.21 -1.91
S 0.50 -1.10 -0.39
O 0.47 -2.50 -0.69
O 1.48 -0.58 0.53
C -1.16 -0.68 0.20
N -1.52 0.30 0.89
C -0.56 1.34 1.33
O 0.14 0.93 2.46
H 0.60 0.85 -1.71
H -0.14 -0.53 -2.58
H 1.62 -0.48 -2.31
H -1.88 -1.45 -0.10
H 0.11 1.60 0.51
H -1.15 2.20 1.61
H 0.82 0.32 2.16

15
CS(=O)(=O)/C=N\CO conformer 4, 0.56 kcal/mol
C -0.60 -1.06 -2.28
S 0.34 -0.24 -1.04
O 0.34 1.17 -1.31
O 1.59 -0.94 -0.88
C -0.64 -0.52 0.44
N -0.47 0.07 1.54
C 0.57 1.08 1.71
O 0.87 1.21 3.07
H -0.04 -0.94 -3.21
H -1.58 -0.59 -2.37
H -0.69 -2.12 -2.04
H -1.43 -1.26 0.33
H 1.50 0.80 1.22
H 0.20 2.00 1.28
H 0.04 1.34 3.54

## OCc1cc(F)n[nH]1

- 1: H9-O1-C2-C3 66°; O1-C2-C3-C4 -146° | 0.00
- 2: H9-O1-C2-C3 178°; O1-C2-C3-C4 179° | 0.40
- 3: H9-O1-C2-C3 52°; O1-C2-C3-C4 42° | 1.58

13
OCc1cc(F)n[nH]1 conformer 1, 0.00 kcal/mol
O 2.27 -0.73 -0.39
C 1.52 0.45 -0.16
C 0.07 0.15 0.06
C -1.08 0.84 -0.27
C -2.09 0.03 0.25
F -3.39 0.27 0.19
N -1.66 -1.07 0.84
N -0.32 -0.96 0.71
H 1.98 -1.11 -1.23
H 1.96 0.90 0.73
H 1.62 1.16 -0.98
H -1.17 1.77 -0.79
H 0.27 -1.70 1.05

13
OCc1cc(F)n[nH]1 conformer 2, 0.40 kcal/mol
O -1.48 -0.10 1.74
C -1.31 0.58 0.51
C -0.03 0.08 -0.09
C 0.61 0.36 -1.28
C 1.75 -0.45 -1.21
F 2.70 -0.53 -2.13
N 1.84 -1.17 -0.12
N 0.73 -0.83 0.55
H -2.28 0.23 2.16
H -1.24 1.66 0.66
H -2.14 0.38 -0.17
H 0.31 1.04 -2.06
H 0.52 -1.24 1.45

13
OCc1cc(F)n[nH]1 conformer 3, 1.58 kcal/mol
O 1.44 -0.34 1.92
C 0.39 -0.98 1.22
C -0.06 -0.19 0.03
C 0.65 0.50 -0.93
C -0.35 1.00 -1.77
F -0.17 1.75 -2.84
N -1.57 0.68 -1.41
N -1.37 -0.06 -0.29
H 1.17 0.56 2.11
H -0.47 -1.17 1.87
H 0.79 -1.94 0.91
H 1.71 0.62 -1.00
H -2.16 -0.44 0.19